Computed conformers of F/C=C/C=N\c1ccc(C(F)(F)F)cc1 (isolated molecules, atoms numbered as in the SMILES, hydrogens last, ±0.1 kcal/mol):

conformer: shape | energy above the lowest (kcal/mol)
1: C2-C3-C4-N5 180°; C4-N5-C6-C7 77°; C8-C9-C10-F11 -56° | 0.00
2: C2-C3-C4-N5 -179°; C4-N5-C6-C7 92°; C8-C9-C10-F11 151° | 0.01
3: C2-C3-C4-N5 3°; C4-N5-C6-C7 89°; C8-C9-C10-F11 -158° | 3.17